Conformers (computed, gas phase, atoms numbered as in the SMILES, hydrogens last, from a machine-learned potential, ±0.1 kcal/mol)

NC[N@@]1C[C@H]1c1ccccc1:

| conformer | shape | ΔE (kcal/mol) |
| --- | --- | --- |
| 1 | H12-N1-C2-N3 67°; N1-C2-N3-C4 -156°; C4-C5-C6-C7 -12° | 0.00 |
| 2 | H12-N1-C2-N3 52°; N1-C2-N3-C4 90°; C4-C5-C6-C7 151° | 0.84 |
| 3 | H12-N1-C2-N3 178°; N1-C2-N3-C4 -162°; C4-C5-C6-C7 146° | 2.00 |
| 4 | H12-N1-C2-N3 178°; N1-C2-N3-C4 84°; C4-C5-C6-C7 -27° | 2.21 |
| 5 | H12-N1-C2-N3 -92°; N1-C2-N3-C4 -18°; C4-C5-C6-C7 145° | 2.75 |

N[N@@]1C[C@@H]1C(=O)O:

| conformer | shape | ΔE (kcal/mol) |
| --- | --- | --- |
| 1 | H8-N1-N2-C3 91°; C3-C4-C5-O6 118°; C4-C5-O7-H13 -7° | 0.00 |
| 2 | H8-N1-N2-C3 89°; C3-C4-C5-O6 -22°; C4-C5-O7-H13 -179° | 0.78 |
| 3 | H8-N1-N2-C3 90°; C3-C4-C5-O6 152°; C4-C5-O7-H13 -179° | 0.92 |

N[N@@]1C[C@H]1C(=O)O:

| conformer | shape | ΔE (kcal/mol) |
| --- | --- | --- |
| 1 | H8-N1-N2-C3 75°; C3-C4-C5-O6 -126°; C4-C5-O7-H13 12° | 0.00 |
| 2 | H8-N1-N2-C3 -12°; C3-C4-C5-O6 20°; C4-C5-O7-H13 -179°; hydrogen bond N1-H···O6 2.25 Å | 1.14 |
| 3 | H8-N1-N2-C3 -167°; C3-C4-C5-O6 -24°; C4-C5-O7-H13 180° | 2.74 |

N[N@@]1C[C@@H]1C(F)F:

| conformer | shape | ΔE (kcal/mol) |
| --- | --- | --- |
| 1 | H8-N1-N2-C3 -157°; C3-C4-C5-F6 -155° | 0.00 |
| 2 | H8-N1-N2-C3 90°; C3-C4-C5-F6 101° | 0.96 |